**Calculated heats of reaction (gas phase, 298.15 K, from a machine-learned potential, ±0.03 eV)**

reaction	reaction enthalpy (eV)
CS(=O)(=O)c1cc(-c2ccccc2)[nH]n1 + ClCl (chlorine) ⇌ CS(=O)(=O)c1cc(-c2ccc(Cl)cc2)[nH]n1 + Cl (hydrogen chloride)	-1.246
CS(=O)(=O)c1cc(-c2ccccc2)[nH]n1 + ClCl (chlorine) ⇌ CS(=O)(=O)c1n[nH]c(-c2ccccc2)c1Cl + Cl (hydrogen chloride)	-1.007
CS(=O)(=O)c1cc(-c2ccccc2)[nH]n1 + O[N+](=O)[O-] (nitric acid) ⇌ CS(=O)(=O)c1cc(-c2cccc([N+](=O)[O-])c2)[nH]n1 + O (water)	-1.258
CS(=O)(=O)c1cc(-c2ccccc2)[nH]n1 + ClCl (chlorine) ⇌ O=S(=O)(CCl)c1cc(-c2ccccc2)[nH]n1 + Cl (hydrogen chloride)	-1.007
CS(=O)(=O)c1cc(-c2ccccc2)[nH]n1 + O[N+](=O)[O-] (nitric acid) ⇌ CS(=O)(=O)c1cc(-c2ccccc2[N+](=O)[O-])[nH]n1 + O (water)	-1.124
CS(=O)(=O)c1cc(Br)[nH]n1 + O[N+](=O)[O-] (nitric acid) ⇌ CS(=O)(=O)c1n[nH]c(Br)c1[N+](=O)[O-] + O (water)	-0.844
CS(=O)(=O)c1cc(Br)[nH]n1 + ClCl (chlorine) ⇌ O=S(=O)(CCl)c1cc(Br)[nH]n1 + Cl (hydrogen chloride)	-1.021
CS(=O)(=O)c1cc(Br)[nH]n1 + ClCl (chlorine) ⇌ CS(=O)(=O)c1n[nH]c(Br)c1Cl + Cl (hydrogen chloride)	-1.005
CS(=O)(=O)c1cc(Br)[nH]n1 + Cl (hydrogen chloride) ⇌ CS(=O)(=O)c1cc(Cl)[nH]n1 + Br (hydrogen bromide)	0.055
CS(=O)(=O)c1cc(C(F)(F)F)[nH]n1 + ClCl (chlorine) ⇌ CS(=O)(=O)c1n[nH]c(C(F)(F)F)c1Cl + Cl (hydrogen chloride)	-0.944
CS(=O)(=O)c1cc(C(F)(F)F)[nH]n1 + ClCl (chlorine) ⇌ O=S(=O)(CCl)c1cc(C(F)(F)F)[nH]n1 + Cl (hydrogen chloride)	-0.993
CS(=O)(=O)c1cc(C(F)(F)F)[nH]n1 + C (methane) ⇌ Cc1cc(S(C)(=O)=O)n[nH]1 + FC(F)F (fluoroform)	-0.036
CS(=O)(=O)c1cc(C(F)(F)F)[nH]n1 + O[N+](=O)[O-] (nitric acid) ⇌ CS(=O)(=O)c1n[nH]c(C(F)(F)F)c1[N+](=O)[O-] + O (water)	-0.751
CS(=O)(=O)c1cc(C(N)=O)n[nH]1 + ClCl (chlorine) ⇌ NC(=O)c1cc(S(=O)(=O)CCl)[nH]n1 + Cl (hydrogen chloride)	-0.988
CS(=O)(=O)c1cc(C(N)=O)n[nH]1 + O (water) ⇌ CS(=O)(=O)c1cc(C(=O)O)n[nH]1 + N (ammonia)	0.220
CS(=O)(=O)c1cc(C(N)=O)n[nH]1 + O[N+](=O)[O-] (nitric acid) ⇌ CS(=O)(=O)c1[nH]nc(C(N)=O)c1[N+](=O)[O-] + O (water)	-0.796
CS(=O)(=O)c1cc(C(N)=O)n[nH]1 + ClCl (chlorine) ⇌ CS(=O)(=O)c1[nH]nc(C(N)=O)c1Cl + Cl (hydrogen chloride)	-0.986
CS(=O)(=O)c1cc(CN)[nH]n1 + ClCl (chlorine) ⇌ NCc1cc(S(=O)(=O)CCl)n[nH]1 + Cl (hydrogen chloride)	-1.013
CS(=O)(=O)c1cc(CN)[nH]n1 + O[N+](=O)[O-] (nitric acid) ⇌ CS(=O)(=O)c1n[nH]c(CN)c1[N+](=O)[O-] + O (water)	-1.023
CS(=O)(=O)c1cc(CN)[nH]n1 + ClCl (chlorine) ⇌ CS(=O)(=O)c1n[nH]c(CN)c1Cl + Cl (hydrogen chloride)	-1.038
CS(=O)(=O)c1cc(CN)[nH]n1 + ClCl (chlorine) ⇌ CS(=O)(=O)c1cc(C(N)Cl)[nH]n1 + Cl (hydrogen chloride)	-1.379
CS(=O)(=O)c1cc(CN)[nH]n1 + C (methane) ⇌ CN (methylamine) + Cc1cc(S(C)(=O)=O)n[nH]1	0.240
CS(=O)(=O)c1cc(CN)n[nH]1 + O[N+](=O)[O-] (nitric acid) ⇌ CS(=O)(=O)c1[nH]nc(CN)c1[N+](=O)[O-] + O (water)	-1.087
CS(=O)(=O)c1cc(CN)n[nH]1 + ClCl (chlorine) ⇌ CS(=O)(=O)c1cc(C(N)Cl)n[nH]1 + Cl (hydrogen chloride)	-1.448
CS(=O)(=O)c1cc(CN)n[nH]1 + ClCl (chlorine) ⇌ NCc1cc(S(=O)(=O)CCl)[nH]n1 + Cl (hydrogen chloride)	-0.996
CS(=O)(=O)c1cc(CN)n[nH]1 + ClCl (chlorine) ⇌ CS(=O)(=O)c1[nH]nc(CN)c1Cl + Cl (hydrogen chloride)	-1.096
CS(=O)(=O)c1cc(CO)[nH]n1 + O[N+](=O)[O-] (nitric acid) ⇌ CS(=O)(=O)c1n[nH]c(CO)c1[N+](=O)[O-] + O (water)	-1.049
CS(=O)(=O)c1cc(CO)[nH]n1 ⇌ CS(=O)(=O)c1cc(C=O)[nH]n1 + [H][H] (hydrogen)	0.682
CS(=O)(=O)c1cc(CO)[nH]n1 + ClCl (chlorine) ⇌ O=S(=O)(CCl)c1cc(CO)[nH]n1 + Cl (hydrogen chloride)	-1.010
CS(=O)(=O)c1cc(CO)[nH]n1 + C (methane) ⇌ CO (methanol) + Cc1cc(S(C)(=O)=O)n[nH]1	0.181
CS(=O)(=O)c1cc(CO)[nH]n1 + ClCl (chlorine) ⇌ CS(=O)(=O)c1n[nH]c(CO)c1Cl + Cl (hydrogen chloride)	-1.040
CS(=O)(=O)c1cc(CO)[nH]n1 + ClCl (chlorine) ⇌ CS(=O)(=O)c1cc(C(O)Cl)[nH]n1 + Cl (hydrogen chloride)	-1.332
CS(=O)(=O)c1cc(CO)n[nH]1 + ClCl (chlorine) ⇌ CS(=O)(=O)c1[nH]nc(CO)c1Cl + Cl (hydrogen chloride)	-1.093
CS(=O)(=O)c1cc(CO)n[nH]1 + O[N+](=O)[O-] (nitric acid) ⇌ CS(=O)(=O)c1[nH]nc(CO)c1[N+](=O)[O-] + O (water)	-1.125
CS(=O)(=O)c1cc(CO)n[nH]1 + ClCl (chlorine) ⇌ O=S(=O)(CCl)c1cc(CO)n[nH]1 + Cl (hydrogen chloride)	-0.983
CS(=O)(=O)c1cc(CO)n[nH]1 ⇌ CS(=O)(=O)c1cc(C=O)n[nH]1 + [H][H] (hydrogen)	0.688
CS(=O)(=O)c1cc(CO)n[nH]1 + ClCl (chlorine) ⇌ CS(=O)(=O)c1cc(C(O)Cl)n[nH]1 + Cl (hydrogen chloride)	-1.422
CS(=O)(=O)c1cc(O)[nH]n1 + ClCl (chlorine) ⇌ CS(=O)(=O)c1n[nH]c(O)c1Cl + Cl (hydrogen chloride)	-1.060
CS(=O)(=O)c1cc(O)[nH]n1 + O[N+](=O)[O-] (nitric acid) ⇌ CS(=O)(=O)c1n[nH]c(O)c1[N+](=O)[O-] + O (water)	-1.241
CS(=O)(=O)c1cc(O)[nH]n1 + ClCl (chlorine) ⇌ O=S(=O)(CCl)c1cc(O)[nH]n1 + Cl (hydrogen chloride)	-1.019
CS(=O)(=O)c1cc(S)[nH]n1 + ClCl (chlorine) ⇌ CS(=O)(=O)c1n[nH]c(S)c1Cl + Cl (hydrogen chloride)	-0.988
CS(=O)(=O)c1cc(S)[nH]n1 + O[N+](=O)[O-] (nitric acid) ⇌ CS(=O)(=O)c1n[nH]c(S)c1[N+](=O)[O-] + O (water)	-0.967
CS(=O)(=O)c1cc(S)[nH]n1 + ClCl (chlorine) ⇌ O=S(=O)(CCl)c1cc(S)[nH]n1 + Cl (hydrogen chloride)	-1.000
CSc1cc(C#N)[nH]n1 + OO (hydrogen peroxide) ⇌ CS(=O)c1cc(C#N)[nH]n1 + O (water)	-2.056
CSc1cc(C#N)[nH]n1 + O (water) ⇌ CSc1cc(C(N)=O)[nH]n1	-0.970
CSc1cc(C#N)[nH]n1 + ClCl (chlorine) ⇌ N#Cc1cc(SCCl)n[nH]1 + Cl (hydrogen chloride)	-1.099
CSc1cc(C#N)[nH]n1 + C (methane) ⇌ C#N (hydrogen cyanide) + CSc1cc(C)[nH]n1	0.210
CSc1cc(C#N)[nH]n1 + ClCl (chlorine) ⇌ CSc1n[nH]c(C#N)c1Cl + Cl (hydrogen chloride)	-1.072
CSc1cc(C#N)[nH]n1 + O[N+](=O)[O-] (nitric acid) ⇌ CSc1n[nH]c(C#N)c1[N+](=O)[O-] + O (water)	-1.006
CSc1cc(C(C)=O)n[nH]1 + NO (hydroxylamine) ⇌ CSc1cc(C(C)=NO)n[nH]1 + O (water)	-0.451
CSc1cc(C(C)=O)n[nH]1 + CO (methanol) ⇌ COC(C)(O)c1cc(SC)[nH]n1	-0.278
CSc1cc(C(C)=O)n[nH]1 + C#N (hydrogen cyanide) ⇌ CSc1cc(C(C)(O)C#N)n[nH]1	-0.336
CSc1cc(C(C)=O)n[nH]1 + CN (methylamine) ⇌ CN=C(C)c1cc(SC)[nH]n1 + O (water)	-0.024
CSc1cc(C(C)=O)n[nH]1 + OO (hydrogen peroxide) ⇌ CC(=O)c1cc(S(C)=O)[nH]n1 + O (water)	-2.136
CSc1cc(C(C)=O)n[nH]1 + ClCl (chlorine) ⇌ CSc1[nH]nc(C(C)=O)c1Cl + Cl (hydrogen chloride)	-1.059
CSc1cc(C(C)=O)n[nH]1 + C (methane) ⇌ CC (ethane) + CSc1cc(C=O)n[nH]1	0.456
CSc1cc(C(C)=O)n[nH]1 + O[N+](=O)[O-] (nitric acid) ⇌ CSc1[nH]nc(C(C)=O)c1[N+](=O)[O-] + O (water)	-0.930